# Bond lengths and angles, calculated (isolated molecules, atoms numbered as in the SMILES, hydrogens last)

## C[Si](C)(C)N[C@H](F)[C@H]1SC[C@H](O)C[C@]1(F)Cl

bond	length (Å)
C1-Si2	1.863
Si2-C3	1.862
Si2-C4	1.861
Si2-N5	1.744
N5-C6	1.406
C6-F7	1.409
C6-C8	1.527
C8-S9	1.815
S9-C10	1.803
C10-C11	1.521
C11-O12	1.421
C11-C13	1.520
C13-C14	1.517
C14-F15	1.361
C14-Cl16	1.799
C14-C8	1.528

angle	value (degrees)
C1-Si2-C3	109.5
C1-Si2-C4	110.0
C1-Si2-N5	112.5
C3-Si2-C4	112.0
C3-Si2-N5	107.1
C4-Si2-N5	105.8
Si2-N5-C6	123.1
N5-C6-F7	111.9
N5-C6-C8	111.8
F7-C6-C8	107.8
C6-C8-S9	108.8
C6-C8-C14	116.0
S9-C8-C14	110.2
C8-S9-C10	96.9

## C[Si](C)(C)N[C@H](F)[C@@H]1SC[C@H](O)C[C@]1(F)Cl

bond	length (Å)
C1-Si2	1.862
Si2-C3	1.860
Si2-C4	1.863
Si2-N5	1.741
N5-C6	1.396
C6-F7	1.419
C6-C8	1.530
C8-S9	1.807
S9-C10	1.804
C10-C11	1.523
C11-O12	1.408
C11-C13	1.531
C13-C14	1.520
C14-F15	1.380
C14-Cl16	1.784
C14-C8	1.528

angle	value (degrees)
C1-Si2-C3	111.9
C1-Si2-C4	109.6
C1-Si2-N5	107.3
C3-Si2-C4	110.3
C3-Si2-N5	105.6
C4-Si2-N5	112.1
Si2-N5-C6	124.6
N5-C6-F7	111.7
N5-C6-C8	115.9
F7-C6-C8	104.8
C6-C8-S9	111.6
C6-C8-C14	114.5
S9-C8-C14	111.8
C8-S9-C10	96.6

## O=C(C[C@H]1CCOC1)N1CCCC[C@H]1[N+](=O)[O-]

bond	length (Å)
O1=C2	1.217
C2-C3	1.513
C3-C4	1.521
C4-C5	1.546
C5-C6	1.534
C6-O7	1.418
O7-C8	1.420
C2-N9	1.386
N9-C10	1.465
C10-C11	1.520
C11-C12	1.521
C12-C13	1.520
C13-C14	1.517
C14-N15	1.548
N15=O16	1.219
N15-O17	1.218
C8-C4	1.532
C14-N9	1.422

angle	value (degrees)
O1-C2-C3	121.9
O1-C2-N9	120.8
C3-C2-N9	117.2
C2-C3-C4	112.1
C3-C4-C5	111.2
C3-C4-C8	111.4
C5-C4-C8	102.3
C4-C5-C6	103.8
C5-C6-O7	105.4
C6-O7-C8	104.4
O7-C8-C4	105.0
C2-N9-C10	122.0
C2-N9-C14	115.2
C10-N9-C14	118.3

## CS(=O)(=O)c1cc([N+](=O)[O-])n[nH]1

bond	length (Å)
C1-S2	1.761
S2=O3	1.426
S2=O4	1.433
S2-C5	1.753
C5:C6	1.377
C6:C7	1.400
C7-N8	1.449
N8=O9	1.216
N8-O10	1.225
C7:N11	1.326
N11:N12	1.327
N12:C5	1.356

angle	value (degrees)
C1-S2-O3	108.3
C1-S2-O4	108.5
C1-S2-C5	103.7
O3-S2-O4	121.7
O3-S2-C5	108.4
O4-S2-C5	104.7
S2-C5-C6	133.3
S2-C5-N12	119.5
C6-C5-N12	107.2
C5-C6-C7	102.4
C6-C7-N8	125.8
C6-C7-N11	114.0
N8-C7-N11	120.2
C7-N8-O9	118.3

## ON[C@H]1C[C@H](NNC(F)(F)F)[C@H]2CCCCC[C@]12NO

bond	length (Å)
O1-N2	1.442
N2-C3	1.457
C3-C4	1.538
C4-C5	1.533
C5-N6	1.467
N6-N7	1.419
N7-C8	1.403
C8-F9	1.329
C8-F10	1.331
C8-F11	1.354
C5-C12	1.536
C12-C13	1.528
C13-C14	1.535
C14-C15	1.529
C15-C16	1.529
C16-C17	1.525
C17-C18	1.531
C18-N19	1.465
N19-O20	1.446
C18-C3	1.554
C18-C12	1.535

angle	value (degrees)
O1-N2-C3	107.2
N2-C3-C4	116.5
N2-C3-C18	110.0
C4-C3-C18	107.4
C3-C4-C5	106.4
C4-C5-N6	111.8
C4-C5-C12	106.8
N6-C5-C12	108.5
C5-N6-N7	112.0
N6-N7-C8	115.6
N7-C8-F9	109.3
N7-C8-F10	111.7
N7-C8-F11	114.0
F9-C8-F10	109.0